Vibrations of F[C@@H]1CN([C@@H](OC(F)(F)F)[C@H]2CCOCN2)C[C@@H]2SCCC[C@@H]2O1, C14H22F4N2O3S (computed, gas phase, harmonic)

Harmonic vibrations (cm^-1): 13, 24, 36, 48, 59, 69, 83, 103, 117, 137, 161, 177, 182, 202, 205, 215, 260, 293, 298, 330, 333, 348, 365, 390, 402, 423, 440, 462, 477, 492, 507, 524, 553, 590, 596, 626, 642, 661, 693, 702, 707, 793, 812, 826, 840, 859, 872, 894, 905, 921, 929, 944, 961, 977, 996, 1007, 1019, 1048, 1069, 1076, 1081, 1091, 1101, 1116, 1118, 1140, 1147, 1163, 1174, 1179, 1185, 1200, 1214, 1215, 1229, 1239, 1253, 1256, 1272, 1272, 1282, 1305, 1312, 1318, 1323, 1327, 1330, 1343, 1353, 1375, 1378, 1387, 1394, 1396, 1404, 1411, 1411, 1423, 1428, 1434, 1442, 1474, 1488, 1490, 1496, 1497, 1501, 1504, 1521, 1535, 3010, 3012, 3014, 3017, 3019, 3023, 3037, 3038, 3041, 3044, 3053, 3058, 3085, 3092, 3099, 3109, 3110, 3119, 3120, 3122, 3136, 3558
Zero-point energy: 10.262 eV
Entropy at 298.15 K (vibrations below 60 cm^-1 counted as 60): 652.9 J/(mol K)
Rotational constants (GHz): 0.287, 0.139, 0.122